## Calculated tautomeric equilibria (gas phase, 298.15 K, from a machine-learned potential, ±1.9 kJ/mol)

| tautomer A | tautomer B | ΔH (A to B) (kJ/mol) | ΔG (A to B) (kJ/mol) |
| --- | --- | --- | --- |
| N#CCC1NC(=O)NC1=O | N#CCC1NC(=O)N=C1O | 68.8 | 69.5 |
| N#CCC1NC(=O)NC1=O | N#CCC1NC(O)=NC1=O | 70.3 | 71.0 |
| N#CCC1NC(=O)NC1=O | N#CCc1nc(O)[nH]c1O | 112.8 | 113.9 |
| N#CCC1NC(=O)NC1=O | N#CCC1N=C(O)NC1=O | 60.7 | 61.7 |
| CS(=O)(=O)CC(=O)C=[N+]=[N-] | CS(=O)(=O)C=C(O)C=[N+]=[N-] | 32.2 | 35.2 |